Enthalpies of isomers, calculated (gas phase, 298.15 K, from a machine-learned potential, ±0.6 kcal/mol):

C13H13F3O:

isomer: enthalpy above the lowest of these (kcal/mol)
- CC(=O)CC/C=C/c1ccc(C(F)(F)F)cc1: 0.0
- CC/C=C/C(=O)Cc1ccc(C(F)(F)F)cc1: 2.3
- CC(=O)C/C=C/Cc1ccc(C(F)(F)F)cc1: 2.7
- CC/C=C/[C@@H](C=O)c1ccc(C(F)(F)F)cc1: 10.7
- OCC/C=C/C=C/c1ccc(C(F)(F)F)cc1: 13.5
- COC/C=C/C=C/c1ccc(C(F)(F)F)cc1: 24.8
- C=CO[C@@H](/C=C/C)c1ccc(C(F)(F)F)cc1: 24.9
- C=CCCO/C=C/c1ccc(C(F)(F)F)cc1: 25.2
- C=CO[C@@H](/C=C/C(F)(F)F)Cc1ccccc1: 25.3
- O[C@@H](/C=C/C1CC1)c1ccc(C(F)(F)F)cc1: 25.6
- FC(F)(F)c1ccc(CO/C=C\C2CC2)cc1: 34.9
- COCC=C=CCc1ccc(C(F)(F)F)cc1: 41.2

C9H15F:

- F[C@@H]1CCCC[C@@H]1C1CC1: 0.0
- CC(C)(C)/C=C/C=C/CF: 9.0
- CC(C)(C)CC=C=CCF: 24.0